Geometry and vibrations, calculated (gas phase, Å, at the energy minimum):

CN(C)c1cnccc1S, C7H10N2S:

Harmonic vibrations (cm^-1): 83, 124, 175, 192, 245, 286, 296, 333, 371, 403, 411, 471, 505, 570, 600, 701, 763, 786, 841, 903, 934, 967, 985, 1074, 1081, 1120, 1123, 1184, 1192, 1209, 1235, 1261, 1314, 1356, 1440, 1446, 1472, 1492, 1503, 1508, 1520, 1531, 1590, 1618, 2661, 2978, 2984, 3084, 3085, 3135, 3137, 3176, 3182, 3197
Zero-point energy: 101.3 kcal/mol
Entropy at 298.15 K (vibrations below 60 cm^-1 counted as 60): 400.5 J/(mol K)
Rotational constants (GHz): 1.414, 1.179, 0.707

20
CN(C)c1cnccc1S C7H10N2S
C 2.21 -0.53 0.31
N 1.10 0.41 0.20
C 1.34 1.37 -0.88
C -0.19 -0.18 0.11
C -0.40 -1.46 -0.39
N -1.60 -2.05 -0.49
C -2.65 -1.34 -0.09
C -2.56 -0.06 0.44
C -1.31 0.53 0.56
S -1.18 2.12 1.29
H 3.10 0.03 0.58
H 2.00 -1.25 1.10
H 2.41 -1.06 -0.62
H 0.52 2.07 -0.94
H 2.26 1.91 -0.67
H 1.44 0.86 -1.85
H 0.44 -2.06 -0.72
H -3.62 -1.82 -0.19
H -3.45 0.45 0.78
H 0.15 2.03 1.47

O=C(O)[C@@H]1CCC[C@@H]2OCCC[C@@H]21, C10H16O3:

Harmonic vibrations (cm^-1): 45, 90, 134, 156, 182, 227, 288, 309, 339, 348, 398, 437, 453, 490, 529, 556, 616, 631, 651, 756, 802, 833, 862, 874, 901, 905, 919, 955, 983, 1010, 1031, 1053, 1060, 1082, 1112, 1134, 1146, 1169, 1184, 1202, 1214, 1239, 1259, 1282, 1289, 1314, 1323, 1334, 1349, 1358, 1367, 1378, 1382, 1388, 1405, 1418, 1419, 1427, 1484, 1491, 1497, 1502, 1512, 1518, 1812, 3004, 3021, 3027, 3033, 3037, 3039, 3049, 3051, 3055, 3079, 3084, 3091, 3096, 3102, 3106, 3773
Zero-point energy: 160.8 kcal/mol
Entropy at 298.15 K (vibrations below 60 cm^-1 counted as 60): 435.2 J/(mol K)
Rotational constants (GHz): 1.225, 0.652, 0.505

29
O=C(O)[C@@H]1CCC[C@@H]2OCCC[C@@H]21 C10H16O3
O -2.88 1.66 -0.77
C -1.88 1.90 -0.13
O -1.91 2.63 1.01
C -0.49 1.44 -0.46
C -0.40 0.86 -1.86
C 1.02 0.40 -2.16
C 1.48 -0.63 -1.14
C 1.40 -0.05 0.27
O 1.89 -0.95 1.26
C 1.05 -2.07 1.49
C -0.35 -1.66 1.91
C -0.95 -0.72 0.86
C -0.00 0.45 0.62
H -2.84 2.87 1.15
H 0.16 2.32 -0.39
H -0.73 1.61 -2.58
H -1.10 0.02 -1.96
H 1.07 -0.01 -3.17
H 1.69 1.26 -2.14
H 0.86 -1.52 -1.23
H 2.51 -0.94 -1.33
H 2.09 0.80 0.32
H 1.54 -2.65 2.27
H 1.00 -2.70 0.59
H -0.97 -2.54 2.04
H -0.29 -1.14 2.87
H -1.13 -1.28 -0.07
H -1.93 -0.36 1.19
H 0.08 1.00 1.57

CC(=O)N1CCO[C@@H](N)C1, C6H12N2O2:

Harmonic vibrations (cm^-1): 34, 97, 152, 191, 224, 261, 312, 355, 358, 379, 446, 472, 515, 571, 599, 634, 773, 834, 875, 921, 960, 997, 1025, 1033, 1057, 1090, 1130, 1146, 1183, 1234, 1249, 1280, 1293, 1322, 1361, 1382, 1390, 1397, 1418, 1451, 1475, 1483, 1491, 1498, 1502, 1506, 1674, 1726, 2991, 3004, 3012, 3023, 3053, 3119, 3124, 3144, 3166, 3174, 3512, 3598
Zero-point energy: 119.6 kcal/mol
Entropy at 298.15 K (vibrations below 60 cm^-1 counted as 60): 405.0 J/(mol K)
Rotational constants (GHz): 2.366, 0.960, 0.722

22
CC(=O)N1CCO[C@@H](N)C1 C6H12N2O2
C 0.46 -0.82 -2.70
C 0.74 -1.39 -1.33
O 1.15 -2.54 -1.19
N 0.51 -0.58 -0.25
C 0.84 -1.05 1.08
C -0.30 -0.69 2.02
O -0.56 0.70 1.98
C -0.96 1.12 0.68
N -1.24 2.52 0.66
C 0.15 0.82 -0.33
H 0.69 -1.59 -3.42
H -0.59 -0.54 -2.80
H 1.06 0.06 -2.90
H 1.76 -0.57 1.43
H 0.99 -2.12 1.03
H -1.19 -1.25 1.74
H -0.04 -0.93 3.05
H -1.86 0.57 0.39
H -0.43 3.04 0.99
H -2.00 2.73 1.29
H -0.20 1.07 -1.32
H 1.01 1.45 -0.09

CSCC(=O)OCC(=O)O, C5H8O4S:

Harmonic vibrations (cm^-1): 36, 42, 62, 85, 104, 163, 176, 259, 309, 318, 377, 487, 505, 610, 639, 652, 724, 756, 812, 850, 885, 908, 986, 1016, 1057, 1106, 1157, 1180, 1248, 1298, 1313, 1346, 1364, 1440, 1458, 1470, 1474, 1493, 1795, 1847, 3049, 3086, 3093, 3141, 3153, 3154, 3159, 3776
Zero-point energy: 84.9 kcal/mol
Entropy at 298.15 K (vibrations below 60 cm^-1 counted as 60): 446.3 J/(mol K)
Rotational constants (GHz): 3.247, 0.502, 0.492

18
CSCC(=O)OCC(=O)O C5H8O4S
C 1.94 -2.54 -0.78
S 0.19 -2.83 -0.51
C -0.49 -1.31 -1.21
C -0.15 -0.14 -0.32
O 0.87 0.50 -0.37
O -1.12 0.08 0.59
C -0.87 1.17 1.45
C -1.07 2.48 0.74
O -1.47 2.62 -0.39
O -0.75 3.51 1.55
H 2.46 -3.40 -0.37
H 2.27 -1.64 -0.27
H 2.16 -2.46 -1.84
H -1.56 -1.44 -1.27
H -0.07 -1.13 -2.19
H -1.59 1.10 2.27
H 0.14 1.13 1.86
H -0.90 4.32 1.05

COC(=O)[C@@H]1CC[C@@H](B(O)O)C1=O, C7H11BO5:

Harmonic vibrations (cm^-1): 30, 37, 75, 91, 126, 152, 172, 209, 227, 260, 312, 357, 373, 390, 481, 531, 561, 575, 628, 651, 702, 758, 783, 811, 865, 898, 925, 958, 998, 1010, 1031, 1052, 1101, 1113, 1144, 1160, 1183, 1186, 1212, 1233, 1238, 1268, 1298, 1332, 1348, 1384, 1395, 1450, 1480, 1497, 1503, 1507, 1514, 1768, 1796, 2988, 3053, 3062, 3068, 3068, 3122, 3130, 3152, 3184, 3707, 3849
Zero-point energy: 119.4 kcal/mol
Entropy at 298.15 K (vibrations below 60 cm^-1 counted as 60): 474.4 J/(mol K)
Rotational constants (GHz): 1.776, 0.433, 0.372

24
COC(=O)[C@@H]1CC[C@@H](B(O)O)C1=O C7H11BO5
C 0.41 2.89 2.94
O -0.26 1.87 2.20
C 0.55 0.94 1.69
O 1.74 0.91 1.86
C -0.21 -0.05 0.84
C 0.33 -1.48 0.87
C -0.08 -2.06 -0.48
C 0.14 -0.91 -1.46
B -0.63 -0.90 -2.85
O -0.96 0.25 -3.48
O -0.94 -2.10 -3.41
C -0.11 0.34 -0.64
O -0.22 1.47 -1.07
H 0.93 2.46 3.79
H -0.37 3.57 3.27
H 1.13 3.41 2.31
H -1.27 -0.01 1.10
H -0.06 -2.05 1.72
H 1.41 -1.44 0.96
H 0.49 -2.95 -0.75
H -1.14 -2.34 -0.47
H 1.21 -0.85 -1.71
H -0.72 1.02 -2.94
H -1.39 -1.99 -4.26

COC(=O)[C@@H]1CC[C@H](B(O)O)C1=O, C7H11BO5:

Harmonic vibrations (cm^-1): 30, 37, 68, 106, 108, 155, 180, 210, 228, 268, 323, 357, 383, 409, 492, 514, 552, 611, 617, 656, 719, 722, 755, 792, 868, 898, 940, 954, 995, 1028, 1032, 1066, 1072, 1106, 1121, 1154, 1186, 1190, 1209, 1229, 1246, 1259, 1296, 1330, 1348, 1369, 1394, 1452, 1480, 1497, 1505, 1507, 1518, 1765, 1799, 3037, 3055, 3058, 3065, 3068, 3123, 3131, 3152, 3184, 3741, 3850
Zero-point energy: 119.5 kcal/mol
Entropy at 298.15 K (vibrations below 60 cm^-1 counted as 60): 473.4 J/(mol K)
Rotational constants (GHz): 1.522, 0.482, 0.437

24
COC(=O)[C@@H]1CC[C@H](B(O)O)C1=O C7H11BO5
C -3.18 -1.84 1.66
O -1.97 -1.10 1.81
C -1.63 -0.38 0.73
O -2.30 -0.29 -0.26
C -0.29 0.28 0.91
C -0.12 1.64 0.24
C 1.39 1.77 0.04
C 1.84 0.36 -0.36
B 1.97 0.06 -1.92
O 1.88 -1.20 -2.40
O 2.21 1.10 -2.76
C 0.81 -0.56 0.25
O 0.81 -1.77 0.16
H -4.02 -1.17 1.47
H -3.09 -2.54 0.83
H -3.32 -2.37 2.59
H -0.04 0.33 1.98
H -0.55 2.45 0.83
H -0.64 1.61 -0.72
H 1.86 2.08 0.97
H 1.64 2.51 -0.72
H 2.81 0.08 0.06
H 1.64 -1.83 -1.71
H 2.29 0.80 -3.67